## Electron affinities of radicals (computed, isolated molecules, 298.15 K, ±0.02 eV)

{"radical": "C[N]c1nnc(OC)o1", "anion": "C[N-]c1nnc(OC)o1", "electron_affinity_ev": 2.077}